Reaction enthalpies from bond strengths (calculated, isolated molecules, 298.15 K, bond dissociation enthalpies in kJ/mol, machine-learned potential, ±2 kJ/mol)

O=C(O)c1nnsn1 + hydrogen peroxide, OO -> Oc1nnsn1 + O=C(O)O; broken C-C in O=C(O)c1nnsn1 431, O-O in hydrogen peroxide, OO 210; formed C-O in Oc1nnsn1 498, C-O in O=C(O)O 465; ΔH 641 - 963 = -322 kJ/mol